Calculated enthalpies of isomers (isolated molecules, 298.15 K):

C14H17NSi (±0.7 kcal/mol):

isomer: enthalpy above the lowest of these (kcal/mol)
C[Si](C)(C)c1ccc(-c2ccncc2)cc1: 0.0
Nc1ccc([SiH2]CCc2ccccc2)cc1: 18.8
C[Si](C)(C)/C=C/C=C/c1ccc(C#N)cc1: 23.1

C10H9NOS (±0.6 kcal/mol):

CC(=O)c1cccc2cc(S)[nH]c12: 0.0
CC(=O)c1cc2cccc(S)c2[nH]1: 0.1
CSc1cc2cccc(C=O)c2[nH]1: 7.4
CSc1cccc2cc(C=O)[nH]c12: 8.5
CC(=O)c1ccc(-c2cccs2)[nH]1: 9.5
OCc1ncccc1-c1cccs1: 18.2
COc1cccnc1-c1cccs1: 26.2
C#Cc1cccc(NC(=O)CS)c1: 38.9
C#Cc1cccc(C(=O)NCS)c1: 39.4
C#CCC(=O)Nc1cccc(S)c1: 40.0
C[S@](=O)c1cccc(/C=C\C#N)c1: 44.0
c1csc(-c2ccc([C@H]3CO3)[nH]2)c1: 44.5

C9H10N2O3 (±0.2 kcal/mol):

CC(=O)Nc1cc(O)ccc1/C=N/O: 0.0
CC(=O)Nc1cc(O)ccc1/C=N\O: 5.4

C10H12O2 (±0.5 kcal/mol):

COC/C=C/c1cccc(O)c1: 0.0
COc1cccc(/C=C/CO)c1: 0.6